**Geometry, computed (isolated molecules, Å, at the energy minimum)**

C=C(C)N(C(=O)O)c1ccc(Cl)cc1, C10H10ClNO2:

24
C=C(C)N(C(=O)O)c1ccc(Cl)cc1 C10H10ClNO2
C -1.838 1.217 -0.696
C -1.695 -0.111 -0.729
C -2.863 -1.039 -0.878
N -0.407 -0.690 -0.519
C -0.056 -1.879 -1.102
O -0.721 -2.515 -1.885
O 1.164 -2.288 -0.684
C 0.566 0.067 0.208
C 1.633 0.663 -0.453
C 2.563 1.411 0.258
C 2.402 1.565 1.628
Cl 3.551 2.502 2.519
C 1.333 0.982 2.298
C 0.415 0.229 1.580
H -2.825 1.643 -0.784
H -1.002 1.888 -0.574
H -2.868 -1.529 -1.846
H -3.779 -0.466 -0.756
H -2.830 -1.821 -0.120
H 1.314 -3.120 -1.147
H 1.738 0.534 -1.521
H 3.400 1.875 -0.242
H 1.230 1.113 3.364
H -0.425 -0.233 2.079

Rotational constants (GHz): 1.388, 0.323, 0.288

CN(C)[C@H]1CCCC[C@H]1S, C8H17NS:

27
CN(C)[C@H]1CCCC[C@H]1S C8H17NS
C 1.789 -1.738 -0.923
N 0.411 -1.557 -0.487
C -0.476 -2.241 -1.416
C 0.077 -0.138 -0.337
C -1.389 0.070 0.039
C -1.722 1.549 0.214
C -0.828 2.205 1.255
C 0.635 2.014 0.881
C 1.010 0.547 0.674
S 1.025 -0.302 2.291
H 1.968 -2.797 -1.097
H 2.484 -1.408 -0.155
H 2.006 -1.194 -1.855
H -1.485 -2.297 -1.020
H -0.117 -3.259 -1.555
H -0.510 -1.753 -2.402
H 0.254 0.380 -1.301
H -2.031 -0.342 -0.737
H -1.596 -0.474 0.963
H -1.596 2.061 -0.745
H -2.772 1.653 0.491
H -1.017 1.757 2.232
H -1.052 3.269 1.337
H 1.290 2.447 1.639
H 0.841 2.545 -0.054
H 2.027 0.521 0.288
H 0.775 -1.517 1.781

Rotational constants (GHz): 1.510, 0.959, 0.721

CN(C)[C@H]1CCCC[C@@H]1S, C8H17NS:

27
CN(C)[C@H]1CCCC[C@@H]1S C8H17NS
C 1.347 -1.321 -2.004
N 0.544 -0.177 -1.617
C 1.297 1.054 -1.775
C -0.073 -0.348 -0.300
C 0.889 -0.192 0.884
C 0.190 -0.483 2.208
C -1.010 0.436 2.391
C -1.972 0.300 1.217
C -1.274 0.584 -0.111
S -2.490 0.396 -1.449
H 0.747 -2.228 -1.938
H 2.247 -1.452 -1.387
H 1.669 -1.198 -3.038
H 0.686 1.910 -1.494
H 1.567 1.167 -2.824
H 2.222 1.077 -1.184
H -0.470 -1.369 -0.289
H 1.276 0.830 0.904
H 1.745 -0.856 0.752
H -0.148 -1.524 2.217
H 0.891 -0.371 3.036
H -1.529 0.208 3.324
H -0.666 1.471 2.463
H -2.374 -0.717 1.186
H -2.821 0.974 1.334
H -0.928 1.620 -0.104
H -1.561 0.209 -2.398

Rotational constants (GHz): 1.278, 1.033, 0.668

CC(=O)C(=C=O)Cc1ccco1, C9H8O3:

20
CC(=O)C(=C=O)Cc1ccco1 C9H8O3
C -2.746 -1.482 -0.413
C -1.618 -0.601 -0.883
O -1.023 -0.809 -1.923
C -1.230 0.542 -0.041
C -1.888 0.779 1.082
O -2.477 0.986 2.057
C -0.036 1.384 -0.444
C 1.250 0.756 -0.047
C 2.159 -0.005 -0.704
C 3.154 -0.366 0.263
C 2.767 0.202 1.429
O 1.605 0.892 1.263
H -3.652 -0.897 -0.254
H -2.482 -1.954 0.534
H -2.933 -2.247 -1.160
H -0.064 1.472 -1.529
H -0.108 2.383 -0.017
H 2.108 -0.288 -1.740
H 4.033 -0.966 0.108
H 3.184 0.217 2.419

Rotational constants (GHz): 1.493, 0.662, 0.527